Distorted molecules: calculated positions (Å) and forces (kJ/mol/Å, ±0.9); atoms in the order of the SMILES, hydrogens last

## Nc1nc(=O)[nH]cc1Cc1ccccc1

Energy above the relaxed shape: 182.0 kJ/mol

atom,x (Å),y (Å),z (Å),Fx (kJ/mol/Å),Fy (kJ/mol/Å),Fz (kJ/mol/Å)
N1,1.600,-0.092,1.546,-50.5,210.4,76.6
C2,0.436,0.523,1.844,-73.1,27.1,-75.0
N3,0.059,0.448,3.061,-142.9,53.1,269.0
C4,-1.132,1.081,3.532,157.4,-11.1,-641.7
O5,-1.631,1.043,4.562,-126.2,-62.5,594.7
N6,-1.892,1.736,2.525,624.7,-284.1,-369.4
C7,-1.418,1.801,1.201,-225.6,135.0,150.5
C8,-0.303,1.222,0.797,162.9,-97.7,112.6
C9,0.281,1.294,-0.537,-280.7,-80.2,-240.5
C10,0.293,-0.116,-1.283,470.9,523.8,-57.3
C11,-0.707,-0.921,-1.312,-554.9,-280.8,283.8
C12,-0.618,-2.163,-1.914,-81.0,-53.1,-66.5
C13,0.462,-2.482,-2.691,141.5,-53.1,-30.4
C14,1.596,-1.634,-2.725,-450.2,234.0,226.0
C15,1.431,-0.373,-2.085,10.1,-186.9,20.7
H16,1.734,-0.449,0.683,35.1,-94.8,-327.9
H17,1.897,-0.689,2.231,86.3,-142.4,210.6
H18,-2.646,2.187,2.779,-441.2,258.5,149.8
H19,-2.018,2.439,0.556,7.2,-26.4,-6.0
H20,1.252,1.706,-0.541,107.9,45.1,-2.5
H21,-0.434,1.973,-1.125,121.8,-74.1,42.2
H22,-1.605,-0.702,-0.608,136.8,-38.6,-138.1
H23,-1.415,-2.889,-1.836,-14.7,19.3,0.1
H24,0.472,-3.421,-3.248,7.8,23.1,32.2
H25,2.392,-1.857,-3.276,306.7,-77.3,-200.8
H26,2.199,0.361,-2.088,64.0,33.5,-12.7

## C=C(/C=C\CCl)C(F)F

Energy above the relaxed shape: 68.9 kJ/mol

atom,x (Å),y (Å),z (Å),Fx (kJ/mol/Å),Fy (kJ/mol/Å),Fz (kJ/mol/Å)
C1,0.881,-0.783,1.120,2.2,1.4,-1.6
C2,-0.004,-0.894,0.125,3.0,-2.1,-0.3
C3,-0.041,-0.039,-1.070,2.7,-19.3,14.0
C4,0.095,1.293,-1.094,58.9,67.3,31.1
C5,0.238,2.165,0.101,93.0,-11.8,-32.0
Cl6,2.299,2.742,0.402,-269.7,-76.7,-36.1
C7,-1.014,-1.997,0.177,-1.8,-5.3,-1.2
F8,-2.274,-1.485,0.179,-0.8,1.5,-0.4
F9,-0.919,-2.778,-0.935,1.0,1.6,0.9
H10,1.659,-0.033,1.105,1.5,3.1,0.1
H11,0.854,-1.464,1.961,-0.6,-0.4,-1.2
H12,-0.216,-0.552,-2.007,-8.0,1.4,0.5
H13,0.079,1.794,-2.054,-0.6,-1.4,3.9
H14,-0.308,3.095,-0.021,62.0,28.9,3.9
H15,-0.079,1.667,1.011,56.3,9.0,18.9
H16,-0.904,-2.636,1.052,0.7,2.2,-0.7

## NC(=O)C=C=CCCCl

Energy above the relaxed shape: 27.3 kJ/mol

atom,x (Å),y (Å),z (Å),Fx (kJ/mol/Å),Fy (kJ/mol/Å),Fz (kJ/mol/Å)
N1,0.681,-2.358,-0.608,89.2,202.2,-13.5
C2,-0.451,-2.678,0.010,-205.2,-267.4,31.7
O3,-0.962,-3.826,-0.025,106.9,187.8,-5.0
C4,-1.157,-1.632,0.779,-12.0,153.7,74.0
C5,-0.651,-0.409,0.961,-54.8,-65.2,-42.2
C6,-0.172,0.812,1.046,53.7,-104.2,119.0
C7,-0.408,1.906,0.082,4.4,-133.1,-182.3
C8,0.886,2.279,-0.650,-26.6,171.9,83.6
Cl9,1.564,1.027,-1.656,7.1,-51.0,-28.1
H10,1.104,-3.022,-1.216,11.5,-27.6,-18.9
H11,0.960,-1.357,-0.666,-25.9,-134.6,0.6
H12,-2.137,-1.889,1.233,89.1,-0.5,-43.8
H13,0.516,1.007,1.896,-45.6,1.0,-53.5
H14,-1.166,1.600,-0.675,48.6,10.9,49.8
H15,-0.812,2.734,0.592,-22.4,127.7,53.6
H16,0.706,3.166,-1.266,-4.3,-32.4,-16.7
H17,1.655,2.608,0.061,-13.6,-39.2,-8.2

## C#CCC[SiH2]CC#C

Energy above the relaxed shape: 188.9 kJ/mol

atom,x (Å),y (Å),z (Å),Fx (kJ/mol/Å),Fy (kJ/mol/Å),Fz (kJ/mol/Å)
C1,-1.002,2.919,0.325,-1350.4,1282.7,987.5
C2,-0.332,2.237,-0.172,1204.1,-1226.8,-817.6
C3,0.638,1.279,-0.730,79.3,6.0,-240.2
C4,1.465,0.412,0.256,-251.1,90.8,102.2
Si5,0.310,-0.654,1.357,-131.9,135.1,14.6
C6,-1.211,-1.318,0.311,197.2,-115.8,79.0
C7,-0.626,-1.981,-0.843,174.9,-281.2,-436.2
C8,-0.136,-2.613,-1.835,-268.9,363.6,563.5
H9,-1.776,3.532,0.906,183.6,-121.4,-143.3
H10,1.388,1.900,-1.378,-125.2,-107.9,96.5
H11,0.130,0.554,-1.463,52.3,117.1,91.5
H12,2.042,-0.269,-0.283,118.6,-80.8,-91.3
H13,2.052,1.085,0.862,41.6,-11.6,28.6
H14,-0.359,0.248,2.448,69.1,-80.3,-70.3
H15,1.040,-1.775,1.923,15.4,-29.1,22.0
H16,-1.790,-2.071,0.878,11.2,66.3,-13.6
H17,-1.768,-0.474,0.018,-96.2,89.3,-24.6
H18,0.255,-3.154,-2.604,76.4,-95.8,-148.1